Distorted molecules, calculated positions (bohr), displacements from the relaxed shape (bohr), forces (hartree/bohr, ±0.00018) and work on the way back, half of force times distance (hartree). Atoms in the order of the SMILES, hydrogens last

COC(=O)c1ccc(OC(C)=O)cc1

24
positions, displacements, forces, work
C 8.215 4.236 -0.066 -0.064 -0.025 0.007 0.0189 -0.0108 0.0134 0.0004
O 5.661 3.530 -0.354 -0.063 0.129 -0.056 0.0082 -0.0531 0.0320 0.0046
C 5.216 1.344 1.201 0.046 -0.052 0.049 -0.0209 0.0449 -0.0173 0.0021
O 6.761 0.494 2.649 0.072 0.107 0.127 -0.0173 0.0027 -0.0195 0.0017
C 2.451 0.633 0.862 -0.051 0.060 -0.013 0.0621 -0.0537 0.0554 0.0036
C 0.826 1.824 -0.640 0.025 -0.012 0.052 -0.0387 0.0580 -0.0598 0.0024
C -1.721 1.054 -0.952 -0.041 0.043 -0.067 0.0056 -0.0461 0.0426 0.0025
C -2.417 -1.158 0.488 0.011 -0.068 -0.005 0.0059 0.0483 -0.0235 0.0016
O -4.934 -2.045 0.594 -0.016 -0.130 0.101 0.0273 0.0024 -0.0250 0.0016
C -5.998 -2.530 -1.766 0.036 -0.060 0.003 0.0051 0.0019 -0.0042 0.0000
C -8.637 -3.277 -1.397 0.081 -0.020 -0.057 -0.0291 -0.0159 0.0824 0.0034
O -5.010 -2.278 -3.806 -0.034 0.058 -0.043 0.0017 -0.0006 0.0229 0.0005
C -0.588 -2.295 2.023 0.172 0.075 -0.037 -0.1249 -0.0974 0.0334 0.0150
C 1.735 -1.571 2.324 0.024 -0.044 0.073 0.0688 0.0497 -0.0157 0.0008
H 8.487 5.683 -1.351 0.050 -0.163 0.009 0.0045 0.0346 -0.0226 0.0028
H 8.629 4.877 1.854 -0.036 0.032 -0.004 -0.0021 -0.0016 -0.0029 0.0000
H 9.628 2.792 -0.587 0.044 0.029 0.008 -0.0136 -0.0026 0.0054 0.0003
H 1.386 3.577 -1.786 -0.036 0.114 -0.032 -0.0036 -0.0312 0.0225 0.0021
H -3.079 2.067 -2.057 -0.068 0.097 0.039 -0.0006 0.0023 -0.0052 0.0000
H -9.569 -3.793 -3.015 0.006 -0.044 0.118 -0.0164 -0.0061 -0.0439 0.0025
H -9.005 -4.964 0.003 -0.232 -0.106 0.058 0.0191 0.0312 -0.0243 0.0046
H -9.702 -1.719 -0.418 0.047 -0.006 0.037 0.0117 -0.0108 -0.0125 -0.0001
H -1.507 -4.116 3.162 -0.088 -0.127 0.051 0.0307 0.0485 -0.0290 0.0052
H 3.079 -2.536 3.543 0.023 -0.060 0.085 -0.0026 0.0054 -0.0044 0.0004

Sum of the work: 0.0579 hartree. Energy above the relaxed shape: 0.0597 hartree

CS(=O)(=O)/C=C/C=C\C=C/C(=O)O

23
positions, displacements, forces, work
C -6.910 0.374 4.757 0.000 0.000 0.000 0.0005 0.0006 0.0023 0.0000
S -4.477 -1.904 4.598 0.000 0.000 0.000 -0.0122 -0.0078 -0.0228 0.0000
O -2.357 -0.952 5.992 0.000 0.000 0.000 0.0005 -0.0005 -0.0069 0.0000
O -5.561 -4.309 5.213 0.000 0.000 0.000 0.0000 -0.0017 0.0050 0.0000
C -3.833 -2.060 1.237 -0.166 -0.100 -0.150 0.1570 0.0881 0.1070 0.0255
C -1.400 -1.121 0.641 0.000 0.000 0.000 -0.0580 -0.0263 -0.0099 0.0000
C -0.565 -1.220 -1.963 0.000 0.000 0.000 0.0025 0.0011 0.0031 0.0000
C 1.677 -0.366 -2.846 0.000 0.000 0.000 0.0018 0.0004 -0.0010 0.0000
C 3.616 0.770 -1.285 0.000 0.000 0.000 -0.0013 -0.0005 -0.0012 0.0000
C 5.827 1.739 -2.093 0.000 0.000 0.000 0.0011 0.0006 0.0003 0.0000
C 6.674 1.832 -4.747 0.000 0.000 0.000 -0.0005 -0.0002 0.0002 0.0000
O 5.594 1.007 -6.579 0.000 0.000 0.000 0.0002 0.0002 -0.0001 0.0000
O 8.928 3.014 -4.918 0.000 0.000 0.000 0.0003 0.0000 -0.0003 0.0000
H -6.158 2.200 4.202 0.000 0.000 0.000 -0.0001 0.0005 -0.0002 0.0000
H -7.517 0.405 6.721 0.000 0.000 0.000 -0.0005 0.0006 0.0003 0.0000
H -8.461 -0.209 3.544 0.000 0.000 0.000 0.0007 -0.0003 0.0000 0.0000
H -5.049 -2.800 0.137 0.000 0.000 0.000 -0.0854 -0.0528 -0.0789 0.0000
H -0.167 -0.355 2.082 0.000 0.000 0.000 -0.0064 -0.0021 0.0026 0.0000
H -1.872 -2.045 -3.304 0.000 0.000 0.000 0.0000 0.0002 -0.0001 0.0000
H 2.077 -0.524 -4.839 0.000 0.000 0.000 0.0000 0.0002 -0.0001 0.0000
H 3.276 0.864 0.728 0.000 0.000 0.000 0.0001 0.0001 0.0006 0.0000
H 7.124 2.546 -0.738 0.000 0.000 0.000 -0.0002 -0.0001 -0.0002 0.0000
H 9.370 3.014 -6.689 0.000 0.000 0.000 -0.0001 -0.0001 0.0003 0.0000

Sum of the work: 0.0255 hartree. Energy above the relaxed shape: 0.0237 hartree

C=C[C@@H]1N[C@H]1CCl

15
positions, displacements, forces, work
C 3.831 -0.380 -3.631 0.090 0.027 -0.069 -0.0897 -0.0069 0.1562 0.0095
C 1.251 -0.795 -2.651 -0.092 -0.105 0.197 0.1144 0.0305 -0.0703 0.0138
C 0.400 -0.658 -0.016 -0.118 0.044 0.176 0.1162 -0.0443 -0.0454 0.0118
N -1.688 -2.459 0.103 0.020 -0.156 -0.297 0.0029 -0.0111 0.1268 0.0179
C -1.783 0.538 0.577 0.137 0.100 0.013 -0.1189 -0.0048 -0.0044 0.0084
C -2.403 1.662 3.075 -0.109 -0.110 0.030 0.0732 0.0681 -0.0172 0.0080
Cl -0.447 0.335 5.558 0.064 -0.070 -0.003 -0.0077 0.0082 -0.0066 0.0005
H 5.265 -0.046 -2.086 0.028 0.140 0.100 -0.0134 -0.0010 -0.0229 0.0014
H 4.428 -0.348 -5.410 0.164 0.044 0.124 0.0144 -0.0047 -0.0738 0.0035
H -0.019 -1.294 -4.136 0.119 -0.356 0.107 -0.0185 0.0001 -0.0004 0.0011
H 2.094 -0.784 1.250 0.088 -0.129 0.036 -0.0248 0.0029 -0.0032 0.0013
H -1.395 -3.160 2.314 0.083 -0.145 0.147 -0.0184 0.0185 -0.0805 0.0080
H -3.121 1.106 -0.958 -0.046 -0.150 -0.039 0.0209 0.0086 0.0144 0.0014
H -1.687 3.917 2.584 0.031 0.180 -0.322 -0.0202 -0.0586 0.0276 0.0100
H -4.220 1.750 3.836 0.043 0.068 0.211 -0.0304 -0.0053 -0.0003 0.0009

Sum of the work: 0.0977 hartree. Energy above the relaxed shape: 0.1072 hartree

NCCC(=O)OC(=O)CN

20
positions, displacements, forces, work
N -3.641 -2.818 3.249 0.018 0.061 0.042 -0.0068 0.0123 -0.0620 0.0010
C -5.046 -1.048 1.576 0.000 0.070 -0.023 -0.0292 -0.0059 -0.0085 0.0001
C -3.577 -0.598 -0.936 0.003 0.028 -0.123 -0.0527 0.1993 0.1123 0.0042
C -1.061 0.741 -0.341 0.047 0.068 -0.024 -0.1355 -0.0665 0.0552 0.0061
O -0.559 1.206 1.738 -0.175 -0.236 0.047 0.0343 0.0487 0.0859 0.0067
O 0.303 0.602 -2.176 0.092 -0.345 0.341 0.0994 0.0434 -0.1723 0.0323
C 2.631 1.896 -2.458 -0.097 0.149 0.101 0.0782 0.0198 -0.0795 0.0063
O 3.605 3.121 -4.365 0.200 0.205 -0.007 -0.0872 -0.0561 0.0866 0.0148
C 4.392 0.930 -0.581 -0.055 0.050 -0.151 -0.0333 -0.0205 0.1257 0.0091
N 7.003 1.064 -0.899 -0.099 0.085 0.152 0.0547 -0.0130 -0.1037 0.0111
H -4.805 -3.549 4.437 -0.015 -0.009 -0.158 -0.0254 -0.0187 0.0341 0.0024
H -2.207 -1.999 4.085 0.010 -0.043 0.027 0.0171 0.0148 0.0136 0.0000
H -6.964 -2.025 0.958 -0.122 -0.037 -0.135 0.0386 0.0188 0.0175 0.0039
H -5.571 0.820 2.580 -0.105 0.136 0.058 0.0099 -0.0271 -0.0201 0.0029
H -4.618 0.760 -2.197 0.028 0.197 -0.077 0.0039 -0.0145 0.0108 0.0018
H -3.232 -2.027 -1.821 -0.054 0.369 -0.031 0.0366 -0.1706 -0.1004 0.0309
H 3.689 -1.177 0.216 -0.224 -0.144 0.104 0.0215 0.0534 -0.0291 0.0078
H 4.084 2.019 1.409 0.025 -0.044 0.204 -0.0069 -0.0179 -0.0448 0.0043
H 7.321 -0.316 -2.604 -0.149 -0.199 -0.030 0.0008 0.0509 0.0562 0.0060
H 7.543 2.910 -1.730 -0.041 0.152 -0.173 -0.0179 -0.0505 0.0224 0.0054

Sum of the work: 0.1572 hartree. Energy above the relaxed shape: 0.1599 hartree